**Bond strengths (calculated, gas phase, 298.15 K, ±0.02 eV)**

NCNc1nnns1:

bond: radicals formed, bond dissociation enthalpy (eV)
C-N: [NH2] + [CH2]Nc1nnns1, 3.570
C-N: [CH2]N + [NH]c1nnns1, 3.376
C-N: [NH]CN + [c]1nnns1, 4.752
N-H: [NH]CNc1nnns1 + [H], 4.431
C-H: N[CH]Nc1nnns1 + [H], 4.026
N-H: NC[N]c1nnns1 + [H], 4.167

O=Cc1cnccc1Cc1ccccc1:

C-C: [CH]=O + [c]1cnccc1Cc1ccccc1, 4.266
C-C: O=Cc1[c]ccnc1 + [CH2]c1ccccc1, 3.973
C-C: [CH2]c1ccncc1C=O + [c]1ccccc1, 3.959
C-H: O=[C]c1cnccc1Cc1ccccc1 + [H], 3.921
C-H: O=Cc1[c]nccc1Cc1ccccc1 + [H], 4.645
C-H: O=Cc1cn[c]cc1Cc1ccccc1 + [H], 4.668
C-H: O=Cc1cnc[c]c1Cc1ccccc1 + [H], 4.932
C-H: O=Cc1cnccc1[CH]c1ccccc1 + [H], 3.631
C-H: O=Cc1cnccc1Cc1[c]cccc1 + [H], 4.890
C-H: O=Cc1cnccc1Cc1c[c]ccc1 + [H], 4.887
C-H: O=Cc1cnccc1Cc1cc[c]cc1 + [H], 4.901

O=CCl:

C-Cl: [CH]=O + [Cl], 3.597
C-H: O=[C]Cl + [H], 3.954

C=CN(C)CN(C)C:

C-N: [CH]=C + C[N]CN(C)C, 4.192
C-N: C=C[N]CN(C)C + [CH3], 3.066
C-N: C=C[N]C + [CH2]N(C)C, 2.816
C-N: [CH2]N(C)C=C + C[N]C, 3.171
C-N: C=CN(C)C[N]C + [CH3], 3.458
C-H: [CH]=CN(C)CN(C)C + [H], 4.904
C-H: C=[C]N(C)CN(C)C + [H], 4.645
C-H: [CH2]N(C=C)CN(C)C + [H], 3.982
C-H: C=CN(C)[CH]N(C)C + [H], 3.979
C-H: [CH2]N(C)CN(C)C=C + [H], 4.033

CN(C)CSCc1ccco1:

C-N: [CH3] + C[N]CSCc1ccco1, 3.435
C-N: C[N]C + [CH2]SCc1ccco1, 3.231
C-S: [CH2]N(C)C + [S]Cc1ccco1, 2.987
C-S: CN(C)C[S] + [CH2]c1ccco1, 2.528
C-C: [CH2]SCN(C)C + [c]1ccco1, 4.553
C-H: [CH2]N(C)CSCc1ccco1 + [H], 4.014
C-H: CN(C)[CH]SCc1ccco1 + [H], 3.878
C-H: CN(C)CS[CH]c1ccco1 + [H], 3.626
C-H: CN(C)CSCc1[c]cco1 + [H], 5.210
C-H: CN(C)CSCc1c[c]co1 + [H], 5.194
C-H: CN(C)CSCc1cc[c]o1 + [H], 5.193

C#CCC(O)C(C)O:

C-C: [C]#C + [CH2]C(O)C(C)O, 5.505
C-C: C#C[CH2] + CC(O)[CH]O, 3.385
C-O: C#CC[CH]C(C)O + [OH], 4.298
C-C: C#CC[CH]O + C[CH]O, 3.728
C-C: C#CCC(O)[CH]O + [CH3], 3.794
C-O: C#CCC(O)[CH]C + [OH], 4.241
C-H: [C]#CCC(O)C(C)O + [H], 5.780
C-H: C#C[CH]C(O)C(C)O + [H], 3.917
C-H: C#CC[C](O)C(C)O + [H], 4.153
O-H: C#CCC([O])C(C)O + [H], 4.683
C-H: C#CCC(O)[C](C)O + [H], 4.091
C-H: C#CCC(O)C([CH2])O + [H], 4.477
O-H: C#CCC(O)C(C)[O] + [H], 4.645

CC(=O)NCC(=O)C[SiH3]:

C-C: [CH3] + O=[C]NCC(=O)C[SiH3], 3.867
C-N: C[C]=O + [NH]CC(=O)C[SiH3], 4.228
C-N: CC([NH])=O + [CH2]C(=O)C[SiH3], 3.977
C-C: [CH2]NC(C)=O + O=[C]C[SiH3], 3.418
C-C: CC(=O)NC[C]=O + [CH2][SiH3], 3.722
C-Si: [CH2]C(=O)CNC(C)=O + [SiH3], 3.560
C-H: [CH2]C(=O)NCC(=O)C[SiH3] + [H], 4.272
N-H: CC(=O)[N]CC(=O)C[SiH3] + [H], 4.755
C-H: CC(=O)N[CH]C(=O)C[SiH3] + [H], 3.537
C-H: CC(=O)NCC(=O)[CH][SiH3] + [H], 4.100
Si-H: CC(=O)NCC(=O)C[SiH2] + [H], 4.003

NCC1CCCCC1CO:

C-N: [NH2] + [CH2]C1CCCCC1CO, 3.815
C-C: [CH2]N + OCC1[CH]CCCC1, 3.636
C-C: NCC1[CH]CCCC1 + [CH2]O, 3.823
C-O: [CH2]C1CCCCC1CN + [OH], 4.231
N-H: [NH]CC1CCCCC1CO + [H], 4.390
C-H: N[CH]C1CCCCC1CO + [H], 4.059
C-H: NC[C]1CCCCC1CO + [H], 4.200
C-H: NCC1[CH]CCCC1CO + [H], 4.293
C-H: NCC1C[CH]CCC1CO + [H], 4.293
C-H: NCC1CC[CH]CC1CO + [H], 4.296
C-H: NCC1CCC[CH]C1CO + [H], 4.291
C-H: NCC1CCCC[C]1CO + [H], 4.239
C-H: NCC1CCCCC1[CH]O + [H], 4.091
O-H: NCC1CCCCC1C[O] + [H], 4.677